**Calculated isomers (isolated molecules, 298.15 K, machine-learned potential, ±0.9 kJ/mol)**

C4H10O3:

isomer,ΔH relative to the lowest isomer listed (kJ/mol)
CO[C@H](O)[C@H](C)O,0
CO[C@H](O)[C@@H](C)O,2

C8H13NO:

isomer,ΔH relative to the lowest isomer listed (kJ/mol)
CC#C[C@H](CN)C[C@@H]1CO1,0
CC#C[C@H](CN)C[C@H]1CO1,2

C9H15NSi:

isomer,ΔH relative to the lowest isomer listed (kJ/mol)
C[Si](C)(C)/C(=C\C#N)C1CC1,0
C[Si](C)(C)/C(=C/C#N)C1CC1,2

C15H20O:

isomer,ΔH relative to the lowest isomer listed (kJ/mol)
C=C(CO/C=C\c1ccc(C)cc1)C(C)C,0
C=C(CO/C=C/c1ccc(C)cc1)C(C)C,3